# Calculated reaction thermochemistry (gas phase, 298.15 K, ±0.02 eV)

reaction	type	heat of reaction (eV)
NCOCOCO + chlorine, ClCl ⇌ NCOCOC(O)Cl + hydrogen chloride, Cl	chlorination of a saturated carbon	-1.459
NCOCOC[SiH3] + chlorine, ClCl ⇌ NCOCOC([SiH3])Cl + hydrogen chloride, Cl	chlorination of a saturated carbon	-1.402
Nc1ccc(COCOCC(F)F)cc1 + chlorine, ClCl ⇌ Nc1ccc(C(Cl)OCOCC(F)F)cc1 + hydrogen chloride, Cl	chlorination of a saturated carbon	-1.265